Geometry, computed (gas phase, Å, at the energy minimum)

N#Cc1ccc([C@H]2CC[C@H](S)C2=O)cc1, C12H11NOS:

Rotational constants (GHz): 1.757, 0.230, 0.211

26
N#Cc1ccc([C@H]2CC[C@H](S)C2=O)cc1 C12H11NOS
H -2.4102 -2.1283 -3.2026
C 1.3762 -1.3855 -0.6627
C 0.7386 0.4528 1.5972
H 1.3884 -0.3970 1.7448
C -0.6471 1.8205 0.1877
H 1.4135 -1.8768 -2.7723
H 0.7950 0.4119 -1.6601
H -1.5458 3.5282 1.1257
C -0.9076 2.6663 1.2527
H 1.4212 -3.3050 -1.7349
H -1.0928 2.0212 -0.7754
C 0.4868 1.2961 2.6715
S -1.2185 -2.6819 -3.4627
H 2.4221 -1.0865 -0.6531
C 1.0262 -2.2980 -1.8428
H 0.9289 1.1007 3.6374
C -0.6075 3.2744 3.6098
O -1.9297 -0.3348 -1.4945
C -0.4992 -2.2612 -1.8631
C -0.8460 -0.8478 -1.4050
C 0.4238 -0.2021 -0.8292
H 1.1657 -1.9101 0.2710
N -0.8247 3.9736 4.5072
H -0.8909 -2.9345 -1.0952
C 0.1741 0.6998 0.3470
C -0.3406 2.4040 2.5018

C=Cc1cc(C(C)C)nc(NC(C)=O)n1, C11H15N3O:

Rotational constants (GHz): 0.738, 0.429, 0.288

30
C=Cc1cc(C(C)C)nc(NC(C)=O)n1 C11H15N3O
H -2.4354 -1.0535 0.6655
H 0.7823 3.6357 -0.6581
C 0.5262 -3.5088 0.6538
C -0.4929 -2.8091 -0.2428
O 3.6851 2.5827 -0.8633
C -0.2659 -3.1706 -1.7089
N 2.0271 1.1320 -0.5205
H -0.3498 -4.2480 -1.8465
H 0.3723 -3.2563 1.7025
C -1.3297 0.7941 0.5610
H 2.2696 4.4619 -0.1074
H 0.4444 -4.5896 0.5444
N -0.1681 1.3923 0.2558
H 1.3351 3.3933 0.9800
H 1.5342 -3.2063 0.3743
H 0.7300 -2.8574 -2.0182
H -3.3512 1.1189 1.2872
C 0.7966 0.5978 -0.1832
C -0.4163 -1.3176 -0.0529
N 0.7393 -0.7307 -0.3570
C -2.3340 2.9562 1.2086
H -1.4973 -3.1238 0.0485
C -2.4290 1.6342 1.0511
H -3.1705 3.5333 1.5727
H -0.9943 -2.6836 -2.3563
C 2.5379 2.4224 -0.5002
H 2.6929 0.4471 -0.8439
H -1.4141 3.4723 0.9741
C -1.4977 -0.5772 0.4199
C 1.6734 3.5583 -0.0400

OCC[C@H]1CN1c1ccc(F)cc1, C10H12FNO:

Rotational constants (GHz): 2.149, 0.370, 0.351

25
OCC[C@H]1CN1c1ccc(F)cc1 C10H12FNO
H 0.0618 2.1773 -2.8043
C -0.5247 -1.4597 3.3660
C 0.8391 -0.0499 -1.2982
H -1.5174 -2.9559 2.2082
C 0.3730 0.4161 2.1961
N 0.0707 0.5882 -0.2231
H 0.4971 0.1438 4.3358
H -1.4881 1.2194 -1.3516
H -0.7870 1.2840 -4.0566
C -0.0815 -0.1200 0.9942
H -0.3160 -0.8468 -2.9002
C -0.5241 1.2721 -3.0005
O -1.7397 1.2931 -2.2816
C -0.7655 -1.3352 0.9966
H -1.1291 -1.7408 0.0623
H 1.1511 -0.0112 -3.3965
F -0.7382 -2.1144 4.5209
H 0.8933 1.3637 2.1968
H 1.2759 -1.0051 -1.0250
C 0.1519 -0.2555 3.3940
C 1.3938 1.1119 -0.5576
H 1.3989 2.0949 -1.0055
H 2.1896 0.9136 0.1489
C 0.3048 0.0304 -2.7060
C -0.9898 -2.0142 2.1868

C#C[C@@H]1[C@H]2[C@H](B(O)O)[C@@H]12, C6H7BO2:

Rotational constants (GHz): 6.040, 0.748, 0.697

16
C#C[C@@H]1[C@H]2[C@H](B(O)O)[C@@H]12 C6H7BO2
H 1.3155 -1.3802 -0.0579
C -2.6473 0.5630 -2.7666
C -0.6149 -0.4604 -1.4098
H -3.4600 0.9716 -3.3135
C -1.7231 0.0988 -2.1470
H 0.2736 1.5464 -0.6032
C -0.6781 -0.4373 0.0900
B 1.2998 0.0184 1.7494
H -0.1324 -1.3113 -1.8835
H 1.0296 1.3206 3.1548
C 0.2430 0.4729 -0.6057
H -1.5023 -0.2068 0.7388
O 2.3748 -0.5025 2.4120
H 2.7876 -1.2314 1.9498
O 0.6383 1.0628 2.3174
C 0.7960 -0.5246 0.3750

COC(=O)[C@]1(CC(=O)C2CCCC2)OCCC[C@@]1(C)F, C15H23FO4:

Rotational constants (GHz): 0.575, 0.250, 0.207

43
COC(=O)[C@]1(CC(=O)C2CCCC2)OCCC[C@@]1(C)F C15H23FO4
F -0.0215 1.2502 -2.3521
H -2.5404 -0.8751 -4.4052
H -3.1348 -1.4416 -2.0795
H 1.2190 -1.6397 -1.3627
H 3.7688 0.6612 3.6677
C -1.3550 -1.5691 -0.2919
H 1.5321 -0.1292 3.3694
C 3.0898 1.3660 3.1914
H 1.8186 2.0894 0.1564
O -0.9372 -2.5863 -0.7837
C 2.0019 2.1585 1.2293
C -2.3596 -2.8137 1.3929
C 0.8971 1.4755 2.0819
C 1.2444 -0.6076 -1.6987
H 3.2590 2.3463 3.6415
C -1.1544 -0.1457 -0.8428
H 4.1815 2.0080 1.3910
H -0.7275 -1.8724 -3.0716
H -1.6855 0.9866 0.8662
H -2.0607 0.7491 -3.9086
C -0.7809 0.8218 0.2757
H -1.4055 -3.2356 1.6982
H -3.9641 0.0558 -2.5278
C -0.7112 -0.7991 -3.2582
O -2.4231 0.3338 -1.2779
O -2.1499 -1.5370 0.7809
C 3.2833 1.4653 1.6811
H 0.1081 2.1920 2.3128
C 1.6167 0.9561 3.3426
H 1.8483 -0.5342 -2.6023
C -2.9872 -0.3929 -2.3646
H 3.3357 0.4635 1.2486
O 0.6185 -0.7925 1.3437
H 2.0456 3.2183 1.4837
H -2.8490 -3.4920 0.6989
H -0.0194 -0.6083 -4.0791
C -2.1072 -0.2924 -3.5911
H -0.5137 1.7827 -0.1599
H -2.9908 -2.6230 2.2529
H 1.1677 1.3517 4.2514
C -0.1484 -0.1150 -2.0215
H 1.7097 0.0015 -0.9280
C 0.2810 0.3695 1.2492

CSC(=C=O)CCO, C5H8O2S:

Rotational constants (GHz): 2.000, 1.339, 0.917

16
CSC(=C=O)CCO C5H8O2S
H 0.0771 -2.1625 1.2502
C -0.6054 -0.9946 -0.4291
O 1.7174 -1.4858 0.1698
H -0.2118 -0.7114 -1.4081
H 0.0459 2.7512 -0.8851
C -2.1023 0.6129 0.7296
C -0.8810 0.2404 0.3951
S 0.3601 1.3184 1.0270
C 0.3833 -1.9559 0.2203
C 0.8761 2.1842 -0.4732
H -1.5492 -1.5172 -0.6004
H 1.7510 -0.6682 0.6777
H 1.2588 1.4791 -1.2067
H 0.3786 -2.8966 -0.3280
O -3.1716 0.9415 1.0414
H 1.6732 2.8646 -0.1803